Distorted molecules: calculated positions (Å) and forces (eV/Å, ±0.009); atoms in the order of the SMILES, hydrogens last

**CP(C)[C@@H]1NC(=O)[C@@H]1O**

Energy above the relaxed shape: 0.785 eV

atom x y z Fx Fy Fz
C1 -1.786 -0.722 1.097 -0.019 0.017 -0.033
P2 -0.706 0.653 0.547 0.043 -0.061 -0.021
C3 0.198 0.991 2.110 -0.023 0.031 0.007
C4 0.589 -0.365 -0.294 -0.056 0.082 0.093
N5 1.734 0.402 -0.794 -0.079 -0.051 -0.001
C6 1.367 0.362 -2.117 -0.165 0.140 -0.166
O7 1.759 0.933 -3.097 0.024 0.015 0.000
C8 0.252 -0.663 -1.795 1.794 -1.604 0.408
O9 -0.993 -0.626 -2.294 -2.786 6.408 0.015
H10 -2.560 -0.332 1.756 -0.003 -0.004 0.007
H11 -1.225 -1.494 1.627 0.003 0.000 -0.002
H12 -2.269 -1.161 0.224 0.011 -0.005 0.020
H13 -0.487 1.440 2.828 0.004 0.005 0.001
H14 1.000 1.707 1.929 0.006 0.004 -0.001
H15 0.618 0.082 2.545 -0.014 0.003 -0.022
H16 0.873 -1.235 0.304 -0.010 0.001 0.005
H17 2.378 1.014 -0.321 -0.006 -0.033 -0.022
H18 0.536 -1.673 -2.081 0.887 -0.149 0.310
H19 -1.237 0.497 -2.192 0.386 -4.801 -0.599

**CS(=O)(=O)CC(=O)OC[SiH3]**

Energy above the relaxed shape: 0.453 eV

atom x y z Fx Fy Fz
C1 -1.303 0.562 -2.404 1.732 1.966 -0.505
S2 0.433 0.085 -2.144 -3.982 3.391 1.783
O3 1.140 0.368 -3.291 2.253 0.738 -3.211
O4 0.407 -1.167 -1.573 0.369 -4.048 1.664
C5 0.929 1.236 -0.873 -0.196 1.213 -0.228
C6 0.273 0.942 0.435 0.102 -0.674 0.401
O7 -0.880 1.190 0.688 0.244 -0.015 0.110
O8 1.135 0.292 1.260 -0.972 0.311 -0.221
C9 0.508 -0.228 2.467 1.422 0.438 1.125
Si10 -0.247 -1.915 2.222 0.141 -0.890 -0.441
H11 -1.306 1.611 -2.818 -0.015 -1.197 0.235
H12 -1.672 -0.139 -3.100 -0.467 -0.690 -0.848
H13 -1.862 0.561 -1.503 -0.268 -0.228 0.912
H14 0.692 2.276 -1.193 0.097 -0.808 0.085
H15 1.986 1.126 -0.781 0.794 -0.080 -0.045
H16 1.355 -0.292 3.216 -0.898 0.014 -0.867
H17 -0.200 0.493 2.874 -0.045 0.027 -0.178
H18 -1.301 -1.865 1.186 0.094 -0.008 0.108
H19 -0.823 -2.361 3.512 0.064 0.110 -0.071
H20 0.835 -2.883 1.800 -0.465 0.429 0.191